Conformers of CC(C)(C)c1c[nH]c2cc(C#N)ccc12 (calculated, isolated molecules, atoms numbered as in the SMILES, hydrogens last, from a machine-learned potential, ±0.1 kcal/mol)

conformer,shape,energy above the lowest (kcal/mol)
1,C1-C2-C5-C6 0°,0.00
2,C1-C2-C5-C6 180°,2.77